Isomers (computed, isolated molecules, 298.15 K, ±0.3 kcal/mol)

C6H8O4

isomer	enthalpy above the lowest of these (kcal/mol)
CC(=O)O/C(C)=C\C(=O)O	0.0
CC(=O)O/C(C)=C/C(=O)O	0.6

C6H15NSi

isomer	enthalpy above the lowest of these (kcal/mol)
C[Si](C)(C)/C=C/CN	0.0
CC(C)(C)[C@H]1N[C@@H]1[SiH3]	35.5
C=CC[SiH2]CN(C)C	36.2

C8H9F3OS

isomer	enthalpy above the lowest of these (kcal/mol)
CS[C@@H]1C=C[C@H](OC(F)(F)F)C=C1	0.0
CS[C@@H]1C=C[C@@H](OC(F)(F)F)C=C1	0.0

C17H23N2O3P

isomer	enthalpy above the lowest of these (kcal/mol)
CP(C)[C@]1([N+](=O)[O-])CCC[C@@H](/C=C/[C@@H]2COc3ncccc32)C1	0.0
CP(C)[C@]1([N+](=O)[O-])CCC[C@@H](/C=C/[C@H]2COc3ncccc32)C1	0.0
CP(C)[C@]1([N+](=O)[O-])CCC[C@H](/C=C\[C@@H]2COc3ncccc32)C1	0.2
CP(C)[C@]1([N+](=O)[O-])CCC[C@H](/C=C/[C@H]2COc3ncccc32)C1	0.3